**Effects of one substituent (computed, isolated molecules)**

**Length of the C=O bond**

substituent	molecule	length of the C=O bond (Å)
mercapto	CCCC(=O)S	1.202
H	CCCC=O	1.207
2-oxopropyl	CCCC(=O)CC(C)=O	1.210
aminomethyl	CCCC(=O)CN	1.211
benzyl	CCCC(=O)Cc1ccccc1	1.211
carbamoyl	CCCC(=O)C(N)=O	1.211
isopropyl	CCCC(=O)C(C)C	1.212
carboxy	CCCC(=O)C(=O)O	1.212
phenyl	CCCC(=O)c1ccccc1	1.215
vinyl	C=CC(=O)CCC	1.216
carboxymethyl	CCCC(=O)CC(=O)O	1.218
dihydroxyboryl	CCCC(=O)B(O)O	1.225

**Length of the N:N bond**

substituent	molecule	length of the N:N bond (Å)
cyano	CC(C)(C)c1ccc(C#N)nn1	1.321
carboxy	CC(C)(C)c1ccc(C(=O)O)nn1	1.323
acetamido	CC(=O)Nc1ccc(C(C)(C)C)nn1	1.324
tert-butyl	CC(C)(C)c1ccc(C(C)(C)C)nn1	1.324
phenyl	CC(C)(C)c1ccc(-c2ccccc2)nn1	1.326
nitro	CC(C)(C)c1ccc([N+](=O)[O-])nn1	1.326
acetyl	CC(=O)c1ccc(C(C)(C)C)nn1	1.326
isopropyl	CC(C)c1ccc(C(C)(C)C)nn1	1.327
cyclopropyl	CC(C)(C)c1ccc(C2CC2)nn1	1.327
methylsulfonyl	CC(C)(C)c1ccc(S(C)(=O)=O)nn1	1.327
mercapto	CC(C)(C)c1ccc(S)nn1	1.330
trifluoromethyl	CC(C)(C)c1ccc(C(F)(F)F)nn1	1.331
aminomethyl	CC(C)(C)c1ccc(CN)nn1	1.331
methyl	Cc1ccc(C(C)(C)C)nn1	1.331
chloro	CC(C)(C)c1ccc(Cl)nn1	1.332
acetoxy	CC(=O)Oc1ccc(C(C)(C)C)nn1	1.333
fluoro	CC(C)(C)c1ccc(F)nn1	1.335
methylthio	CSc1ccc(C(C)(C)C)nn1	1.336
dimethylamino	CN(C)c1ccc(C(C)(C)C)nn1	1.337
methoxy	COc1ccc(C(C)(C)C)nn1	1.349

**Length of the O-Si bond**

substituent	molecule	length of the O-Si bond (Å)
H	C=CC[SiH2]OC	1.638
dimethylphosphino	C=CC[SiH2]OCP(C)C	1.639
methoxymethyl	C=CC[SiH2]OCCOC	1.641
silyl	C=CC[SiH2]OC[SiH3]	1.642
dihydroxyboryl	C=CC[SiH2]OCB(O)O	1.643
4-methylphenyl	C=CC[SiH2]OCc1ccc(C)cc1	1.644
carbamoyl	C=CC[SiH2]OCC(N)=O	1.645
methylthio	C=CC[SiH2]OCSC	1.651
trifluoromethyl	C=CC[SiH2]OCC(F)(F)F	1.651